**Bond strengths, computed (gas phase, 298.15 K, ±0.5 kcal/mol)**

CC1OC1c1ccc(N)cc1

bond,radicals formed,bond dissociation enthalpy (kcal/mol)
C-C,[CH3] + Nc1ccc(C2[CH]O2)cc1,96.2
C-C,CC1[CH]O1 + Nc1cc[c]cc1,110.7
C-N,CC1OC1c1cc[c]cc1 + [NH2],104.2
C-H,[CH2]C1OC1c1ccc(N)cc1 + [H],99.1
C-H,C[C]1OC1c1ccc(N)cc1 + [H],102.1
C-H,CC1O[C]1c1ccc(N)cc1 + [H],96.8
C-H,CC1OC1c1[c]cc(N)cc1 + [H],112.7
C-H,CC1OC1c1c[c]c(N)cc1 + [H],113.3
N-H,CC1OC1c1ccc([NH])cc1 + [H],90.3

CC(=O)COCCN

bond,radicals formed,bond dissociation enthalpy (kcal/mol)
C-C,[CH3] + NCCOC[C]=O,84.5
C-C,C[C]=O + [CH2]OCCN,79.0
C-O,[CH2]C(C)=O + NCC[O],78.7
C-O,CC(=O)C[O] + [CH2]CN,86.3
C-C,[CH2]OCC(C)=O + [CH2]N,80.9
C-N,[CH2]COCC(C)=O + [NH2],87.1
C-H,[CH2]C(=O)COCCN + [H],95.7
C-H,CC(=O)[CH]OCCN + [H],84.2
C-H,CC(=O)CO[CH]CN + [H],96.2
C-H,CC(=O)COC[CH]N + [H],91.3
N-H,CC(=O)COCC[NH] + [H],101.0

COc1ccc(N(C)C)nn1

bond,radicals formed,bond dissociation enthalpy (kcal/mol)
C-O,[CH3] + CN(C)c1ccc([O])nn1,66.1
C-O,C[O] + CN(C)c1cc[c]nn1,104.1
C-N,COc1cc[c]nn1 + C[N]C,95.8
C-N,C[N]c1ccc(OC)nn1 + [CH3],72.3
C-H,[CH2]Oc1ccc(N(C)C)nn1 + [H],98.5
C-H,COc1[c]cc(N(C)C)nn1 + [H],112.4
C-H,COc1c[c]c(N(C)C)nn1 + [H],109.1
C-H,[CH2]N(C)c1ccc(OC)nn1 + [H],91.3

NC(=O)C1CCC(c2ccccc2)C1

bond,radicals formed,bond dissociation enthalpy (kcal/mol)
C-N,[NH2] + O=[C]C1CCC(c2ccccc2)C1,98.7
C-C,N[C]=O + [CH]1CCC(c2ccccc2)C1,84.9
C-C,NC(=O)C1C[CH]CC1 + [c]1ccccc1,100.9
N-H,[NH]C(=O)C1CCC(c2ccccc2)C1 + [H],112.0
C-H,NC(=O)[C]1CCC(c2ccccc2)C1 + [H],90.3
C-H,NC(=O)C1[CH]CC(c2ccccc2)C1 + [H],97.8
C-H,NC(=O)C1C[CH]C(c2ccccc2)C1 + [H],98.0
C-H,NC(=O)C1CC[C](c2ccccc2)C1 + [H],84.2
C-H,NC(=O)C1CCC(c2[c]cccc2)C1 + [H],112.4
C-H,NC(=O)C1CCC(c2c[c]ccc2)C1 + [H],112.4
C-H,NC(=O)C1CCC(c2cc[c]cc2)C1 + [H],112.8
C-H,NC(=O)C1[CH]C(c2ccccc2)CC1 + [H],96.9

COC(=O)C=CC=CN

bond,radicals formed,bond dissociation enthalpy (kcal/mol)
C-O,[CH3] + NC=CC=CC([O])=O,86.6
C-O,C[O] + NC=CC=C[C]=O,98.7
C-C,CO[C]=O + [CH]=CC=CN,109.2
C-C,[CH]=CC(=O)OC + [CH]=CN,122.4
C-N,[CH]=CC=CC(=O)OC + [NH2],105.6
C-H,[CH2]OC(=O)C=CC=CN + [H],98.6
C-H,COC(=O)[C]=CC=CN + [H],113.4
C-H,COC(=O)C=[C]C=CN + [H],102.4
C-H,COC(=O)C=C[C]=CN + [H],105.1
C-H,COC(=O)C=CC=[C]N + [H],108.4
N-H,COC(=O)C=CC=C[NH] + [H],82.7

O=Cn1ccc(=O)cc1

bond,radicals formed,bond dissociation enthalpy (kcal/mol)
C-N,[CH]=O + O=C1C=C[N]C=C1,80.8
C-H,O=[C]n1ccc(=O)cc1 + [H],96.4
C-H,O=Cn1[c]cc(=O)cc1 + [H],112.6
C-H,O=Cn1c[c]c(=O)cc1 + [H],116.1

O=CCc1ccc(F)cc1

bond,radicals formed,bond dissociation enthalpy (kcal/mol)
C-C,[CH]=O + [CH2]c1ccc(F)cc1,70.8
C-C,[CH2]C=O + Fc1cc[c]cc1,95.9
C-F,O=CCc1cc[c]cc1 + [F],126.5
C-H,O=[C]Cc1ccc(F)cc1 + [H],89.4
C-H,O=C[CH]c1ccc(F)cc1 + [H],82.1
C-H,O=CCc1[c]cc(F)cc1 + [H],113.0
C-H,O=CCc1c[c]c(F)cc1 + [H],115.3

C1NCC2CSCC2N1

bond,radicals formed,bond dissociation enthalpy (kcal/mol)
C-H,[CH]1NCC2CSCC2N1 + [H],93.6
N-H,C1[N]CC2CSCC2N1 + [H],96.5
C-H,[CH]1NCNC2CSCC12 + [H],91.8
C-H,C1NC[C]2CSCC2N1 + [H],98.2
C-H,[CH]1SCC2NCNCC12 + [H],90.4
C-H,[CH]1SCC2CNCNC12 + [H],92.3
C-H,C1NCC2CSC[C]2N1 + [H],92.3
N-H,C1[N]C2CSCC2CN1 + [H],96.8